## Vibrations (calculated, gas phase, harmonic)

### C[C@H](c1ccccn1)[C@H]1CCS[C@H]2CCCC[C@@H]3CCC[C@]321, C20H29NS

Frequencies (harmonic, cm-1): 53, 59, 72, 83, 119, 140, 153, 162, 180, 196, 214, 229, 252, 256, 271, 278, 290, 294, 311, 344, 353, 404, 409, 428, 442, 491, 509, 535, 573, 582, 602, 624, 636, 672, 702, 735, 755, 760, 772, 801, 802, 809, 838, 844, 855, 865, 904, 926, 928, 939, 962, 976, 981, 987, 1005, 1011, 1012, 1024, 1032, 1040, 1058, 1066, 1070, 1074, 1087, 1101, 1113, 1119, 1128, 1137, 1156, 1165, 1168, 1187, 1190, 1223, 1232, 1240, 1243, 1257, 1258, 1274, 1279, 1289, 1292, 1296, 1308, 1316, 1326, 1336, 1337, 1342, 1343, 1362, 1371, 1376, 1382, 1385, 1394, 1404, 1406, 1423, 1431, 1468, 1471, 1478, 1490, 1493, 1495, 1500, 1504, 1511, 1514, 1517, 1520, 1527, 1616, 1638, 2964, 3015, 3021, 3021, 3028, 3032, 3035, 3044, 3046, 3050, 3052, 3055, 3058, 3061, 3065, 3066, 3082, 3092, 3097, 3099, 3106, 3124, 3127, 3133, 3148, 3168, 3178, 3195, 3212
Zero-point energy: 286.7 kcal/mol
Entropy at 298.15 K (vibrations below 60 cm^-1 counted as 60): 588.3 J/(mol K)
Rotational constants (GHz): 0.449, 0.212, 0.187

### C[C@H](c1ccccn1)[C@H]1CCS[C@@H]2CCCC[C@@H]3CCC[C@]321, C20H29NS

Frequencies (harmonic, cm-1): 22, 51, 73, 90, 117, 134, 156, 164, 188, 216, 221, 233, 239, 253, 275, 283, 302, 314, 325, 352, 375, 406, 414, 434, 448, 485, 500, 518, 546, 574, 597, 614, 627, 657, 685, 715, 760, 762, 776, 797, 809, 811, 840, 850, 883, 891, 906, 924, 940, 947, 965, 974, 981, 992, 1004, 1008, 1011, 1013, 1036, 1046, 1056, 1066, 1071, 1077, 1084, 1095, 1112, 1121, 1122, 1126, 1141, 1159, 1169, 1179, 1195, 1215, 1223, 1240, 1246, 1255, 1269, 1271, 1275, 1285, 1289, 1304, 1318, 1324, 1333, 1336, 1339, 1351, 1355, 1362, 1366, 1378, 1386, 1387, 1392, 1399, 1406, 1412, 1417, 1468, 1477, 1482, 1487, 1492, 1494, 1499, 1502, 1504, 1506, 1512, 1514, 1519, 1618, 1638, 2991, 3021, 3022, 3023, 3025, 3026, 3031, 3032, 3032, 3038, 3043, 3049, 3064, 3067, 3075, 3077, 3080, 3083, 3090, 3101, 3102, 3106, 3111, 3122, 3141, 3167, 3188, 3208, 3214
Zero-point energy: 286.6 kcal/mol
Entropy at 298.15 K (vibrations below 60 cm^-1 counted as 60): 585.5 J/(mol K)
Rotational constants (GHz): 0.422, 0.214, 0.194

### O=C(NC1CCC1)[C@]12CCC[C@@H]1NCCCN2, C13H23N3O

Frequencies (harmonic, cm-1): 18, 41, 64, 87, 109, 130, 163, 171, 216, 226, 236, 296, 314, 329, 357, 388, 427, 430, 457, 507, 522, 571, 593, 628, 653, 683, 742, 767, 774, 793, 805, 820, 828, 844, 885, 908, 921, 930, 935, 953, 967, 990, 995, 1016, 1033, 1046, 1062, 1076, 1083, 1119, 1137, 1143, 1154, 1180, 1190, 1198, 1208, 1215, 1225, 1248, 1253, 1255, 1262, 1266, 1271, 1280, 1292, 1300, 1312, 1319, 1339, 1352, 1352, 1372, 1385, 1391, 1400, 1414, 1481, 1483, 1488, 1488, 1491, 1492, 1501, 1512, 1515, 1519, 1527, 1555, 1713, 2973, 3004, 3008, 3014, 3029, 3052, 3056, 3059, 3066, 3074, 3076, 3077, 3082, 3090, 3105, 3114, 3124, 3126, 3132, 3141, 3523, 3539, 3562
Zero-point energy: 226.5 kcal/mol
Entropy at 298.15 K (vibrations below 60 cm^-1 counted as 60): 524.0 J/(mol K)
Rotational constants (GHz): 0.734, 0.343, 0.295